# Electron affinities of radicals (calculated, gas phase, 298.15 K, from a machine-learned potential, ±0.02 eV)

radical	anion	electron affinity (eV)
NC(=O)[C](O)C(O)Cc1ccncc1	NC(=O)[C-](O)C(O)Cc1ccncc1	1.634
COC1CC(C2CC2)CCC1[O]	COC1CC(C2CC2)CCC1[O-]	2.069
CN1C[C](C(=O)c2nn[nH]n2)CS1	CN1C[C-](C(=O)c2nn[nH]n2)CS1	2.279
[O]c1ccc(C=O)o1	O=Cc1ccc([O-])o1	2.660
NC(=O)C([O])C(O)Cc1ccncc1	NC(=O)C([O-])C(O)Cc1ccncc1	3.303
[NH]C(=O)C(O)C(O)Cc1ccncc1	[NH-]C(=O)C(O)C(O)Cc1ccncc1	3.605
CN1CC(C(=O)C2=N[N]N=N2)CS1	CN1CC(C(=O)c2nn[n-]n2)CS1	4.124